## Calculated conformers (gas phase, atoms numbered as in the SMILES, hydrogens last, machine-learned potential, ±0.4 kJ/mol)

### COC(=O)[C@@]1(NO)[C@@H](C(=O)O[C@H]2C[C@H](Cl)OCCN2)CC[C@@H]1N

conformer: shape | relative energy (kJ/mol)
1: C1-O2-C3-O4 4°; O2-C3-C5-N6 58°; C3-C5-N6-O7 40°; C5-N6-O7-H28 123°; C5-C8-C9-O10 52° | 0.00
2: C1-O2-C3-O4 1°; O2-C3-C5-N6 -44°; C3-C5-N6-O7 -47°; C5-N6-O7-H28 -77°; C5-C8-C9-O10 100°; hydrogen bond O7-H···N23 2.00 Å | 0.77
3: C1-O2-C3-O4 3°; O2-C3-C5-N6 -11°; C3-C5-N6-O7 69°; C5-N6-O7-H28 -56°; C5-C8-C9-O10 118° | 10.45
4: C1-O2-C3-O4 0°; O2-C3-C5-N6 166°; C3-C5-N6-O7 63°; C5-N6-O7-H28 -61°; C5-C8-C9-O10 84°; hydrogen bond O7-H···O4 1.98 Å | 21.83
5: C1-O2-C3-O4 -9°; O2-C3-C5-N6 -176°; C3-C5-N6-O7 89°; C5-N6-O7-H28 123°; C5-C8-C9-O10 26°; hydrogen bond N6-H···O4 2.11 Å | 24.82

### COC(=O)[C@@]1(NO)CC[C@@H](N[C@H](/C=N/O)[C@H]2[C@@H]3CCN[C@@H]32)N1

1: C1-O2-C3-O4 -2°; O2-C3-C5-N6 34°; C3-C5-N6-O7 65°; C5-N6-O7-H27 -117°; C9-C10-N11-C12 -172° | 0.00
2: C1-O2-C3-O4 2°; O2-C3-C5-N6 -165°; C3-C5-N6-O7 -72°; C5-N6-O7-H27 87°; C9-C10-N11-C12 50°; hydrogen bond O7-H···O4 2.16 Å | 1.67
3: C1-O2-C3-O4 0°; O2-C3-C5-N6 48°; C3-C5-N6-O7 53°; C5-N6-O7-H27 123°; C9-C10-N11-C12 -172° | 3.65
4: C1-O2-C3-O4 2°; O2-C3-C5-N6 178°; C3-C5-N6-O7 64°; C5-N6-O7-H27 -66°; C9-C10-N11-C12 177°; hydrogen bond O7-H···O4 2.06 Å | 4.58
5: C1-O2-C3-O4 -1°; O2-C3-C5-N6 -47°; C3-C5-N6-O7 89°; C5-N6-O7-H27 -103°; C9-C10-N11-C12 -156°; hydrogen bond N22-H···O4 2.18 Å | 8.56

### COC(=O)[C@@]1(NO)O[C@@]2(C)OCO[C@H](C(=O)O)[C@@H]21

1: C1-O2-C3-O4 1°; O2-C3-C5-N6 134°; C3-C5-N6-O7 -56°; C5-N6-O7-H23 -101°; O13-C14-C15-O16 -176°; hydrogen bond O7-H···O16 1.89 Å; hydrogen bond O17-H···O13 1.90 Å | 0.00
2: C1-O2-C3-O4 -1°; O2-C3-C5-N6 140°; C3-C5-N6-O7 -63°; C5-N6-O7-H23 -102°; O13-C14-C15-O16 -178°; O8 on C9 equatorial; C10 on C9 axial; C15 on C14 axial; C5 on C18 equatorial; hydrogen bond O7-H···O16 1.96 Å | 13.51
3: C1-O2-C3-O4 -3°; O2-C3-C5-N6 -110°; C3-C5-N6-O7 41°; C5-N6-O7-H23 109°; O13-C14-C15-O16 -173°; hydrogen bond N6-H···O16 2.29 Å; hydrogen bond O17-H···O13 1.93 Å | 14.20
4: C1-O2-C3-O4 4°; O2-C3-C5-N6 56°; C3-C5-N6-O7 40°; C5-N6-O7-H23 107°; O13-C14-C15-O16 -174°; hydrogen bond O17-H···O13 1.94 Å | 15.10

### COC(=O)[C@@]1(NO)O[C@@]2(C)OCO[C@H](C(=O)O)[C@H]21

1: C1-O2-C3-O4 -2°; O2-C3-C5-N6 74°; C3-C5-N6-O7 179°; C5-N6-O7-H23 127°; O13-C14-C15-O16 -163°; hydrogen bond O17-H···O13 1.98 Å | 0.00
2: C1-O2-C3-O4 -1°; O2-C3-C5-N6 65°; C3-C5-N6-O7 44°; C5-N6-O7-H23 103°; O13-C14-C15-O16 12° | 3.19
3: C1-O2-C3-O4 -4°; O2-C3-C5-N6 63°; C3-C5-N6-O7 55°; C5-N6-O7-H23 -123°; O13-C14-C15-O16 13° | 8.67
4: C1-O2-C3-O4 1°; O2-C3-C5-N6 -122°; C3-C5-N6-O7 51°; C5-N6-O7-H23 106°; O13-C14-C15-O16 -8° | 10.77
5: C1-O2-C3-O4 2°; O2-C3-C5-N6 -122°; C3-C5-N6-O7 -82°; C5-N6-O7-H23 87°; O13-C14-C15-O16 -4° | 18.90

### COC(=O)[C@@]1(Nc2nc(B(O)O)cs2)SCC[C@@H]1O

1: C1-O2-C3-O4 -3°; O2-C3-C5-N6 -42°; C3-C5-N6-C7 -58°; C5-N6-C7-N8 15°; N8-C9-B10-O11 1° | 0.00
2: C1-O2-C3-O4 -4°; O2-C3-C5-N6 -139°; C3-C5-N6-C7 63°; C5-N6-C7-N8 -9°; N8-C9-B10-O11 -177°; hydrogen bond O12-H···N8 2.29 Å | 7.05
3: C1-O2-C3-O4 6°; O2-C3-C5-N6 30°; C3-C5-N6-C7 64°; C5-N6-C7-N8 -12°; N8-C9-B10-O11 -178° | 9.45
4: C1-O2-C3-O4 5°; O2-C3-C5-N6 46°; C3-C5-N6-C7 62°; C5-N6-C7-N8 -14°; N8-C9-B10-O11 0° | 21.97
5: C1-O2-C3-O4 0°; O2-C3-C5-N6 157°; C3-C5-N6-C7 -67°; C5-N6-C7-N8 -4°; N8-C9-B10-O11 -180° | 29.20

### COC(=O)[C@@]1(Nc2nc(B(O)O)cs2)SCC[C@H]1O

1: C1-O2-C3-O4 -1°; O2-C3-C5-N6 -143°; C3-C5-N6-C7 58°; C5-N6-C7-N8 5°; N8-C9-B10-O11 2° | 0.00
2: C1-O2-C3-O4 0°; O2-C3-C5-N6 47°; C3-C5-N6-C7 50°; C5-N6-C7-N8 -148°; N8-C9-B10-O11 -1° | 1.93
3: C1-O2-C3-O4 -3°; O2-C3-C5-N6 -131°; C3-C5-N6-C7 61°; C5-N6-C7-N8 3°; N8-C9-B10-O11 2°; hydrogen bond O11-H···N8 2.26 Å | 15.18
4: C1-O2-C3-O4 0°; O2-C3-C5-N6 48°; C3-C5-N6-C7 69°; C5-N6-C7-N8 155°; N8-C9-B10-O11 179° | 36.65